# Computed vibrations (isolated molecules, harmonic)

## CC(C)CNC(=O)[C@@H](CN)C(=O)O, C8H16N2O3

Harmonic vibrations (cm^-1): 21, 42, 51, 62, 87, 149, 198, 222, 242, 249, 261, 295, 300, 344, 370, 385, 414, 417, 429, 534, 614, 657, 711, 779, 821, 834, 854, 917, 927, 933, 949, 964, 970, 984, 1018, 1056, 1088, 1124, 1160, 1180, 1197, 1208, 1257, 1282, 1304, 1308, 1319, 1337, 1377, 1383, 1404, 1410, 1426, 1428, 1486, 1493, 1500, 1511, 1517, 1524, 1528, 1631, 1658, 1685, 1821, 3012, 3021, 3030, 3035, 3050, 3056, 3102, 3111, 3114, 3114, 3116, 3117, 3183, 3408, 3495, 3580
Zero-point energy: 157.5 kcal/mol
Entropy at 298.15 K (vibrations below 60 cm^-1 counted as 60): 500.8 J/(mol K)
Rotational constants (GHz): 1.351, 0.426, 0.365

## CO[C@@H]1CCCCNC1, C7H15NO

Harmonic vibrations (cm^-1): 82, 117, 146, 209, 249, 285, 303, 343, 361, 445, 498, 556, 692, 762, 764, 834, 836, 889, 922, 938, 992, 1020, 1056, 1076, 1102, 1136, 1166, 1186, 1188, 1205, 1233, 1245, 1279, 1294, 1330, 1358, 1368, 1376, 1387, 1397, 1407, 1414, 1477, 1480, 1492, 1495, 1499, 1507, 1513, 1522, 1526, 2968, 3001, 3019, 3029, 3030, 3034, 3036, 3061, 3062, 3077, 3078, 3082, 3086, 3135, 3531
Zero-point energy: 138.9 kcal/mol
Entropy at 298.15 K (vibrations below 60 cm^-1 counted as 60): 387.8 J/(mol K)
Rotational constants (GHz): 2.594, 1.315, 1.050

## C(=C/C=C/[C@@H]1CO1)/C=C/Oc1ccccc1, C14H14O2

Harmonic vibrations (cm^-1): 18, 27, 31, 46, 80, 113, 161, 173, 182, 249, 255, 267, 387, 406, 419, 437, 440, 498, 515, 531, 623, 649, 675, 707, 774, 788, 818, 823, 844, 849, 863, 869, 930, 940, 961, 976, 984, 1004, 1004, 1020, 1042, 1053, 1090, 1096, 1141, 1145, 1161, 1172, 1175, 1182, 1206, 1242, 1252, 1275, 1284, 1297, 1316, 1339, 1344, 1364, 1410, 1467, 1488, 1527, 1528, 1626, 1642, 1644, 1687, 1696, 3106, 3138, 3148, 3154, 3159, 3172, 3186, 3194, 3202, 3202, 3203, 3204, 3209, 3214
Zero-point energy: 152.6 kcal/mol
Entropy at 298.15 K (vibrations below 60 cm^-1 counted as 60): 518.8 J/(mol K)
Rotational constants (GHz): 0.742, 0.219, 0.182

## C(=C/C=C\[C@@H]1CO1)/C=C\Oc1ccccc1, C14H14O2

Harmonic vibrations (cm^-1): 16, 34, 39, 42, 68, 87, 138, 145, 194, 251, 274, 342, 344, 408, 420, 460, 489, 517, 547, 587, 622, 661, 704, 753, 764, 768, 791, 822, 840, 841, 846, 865, 913, 937, 951, 979, 981, 983, 1000, 1007, 1018, 1042, 1058, 1093, 1099, 1133, 1158, 1169, 1172, 1188, 1196, 1253, 1259, 1280, 1285, 1296, 1324, 1353, 1358, 1396, 1441, 1492, 1495, 1526, 1530, 1616, 1640, 1649, 1686, 1694, 3107, 3159, 3168, 3176, 3181, 3185, 3186, 3193, 3195, 3204, 3204, 3209, 3214, 3215
Zero-point energy: 152.9 kcal/mol
Entropy at 298.15 K (vibrations below 60 cm^-1 counted as 60): 519.6 J/(mol K)
Rotational constants (GHz): 2.617, 0.126, 0.124

## C(=C/Oc1ccccc1)/C=C/C=C/[C@@H]1CO1, C14H14O2

Harmonic vibrations (cm^-1): 18, 29, 42, 57, 85, 115, 125, 159, 219, 245, 255, 283, 331, 409, 419, 437, 477, 505, 517, 538, 576, 622, 702, 711, 769, 781, 817, 840, 846, 858, 870, 892, 913, 933, 960, 965, 982, 1000, 1016, 1018, 1039, 1052, 1096, 1098, 1138, 1150, 1162, 1171, 1175, 1187, 1205, 1235, 1255, 1277, 1282, 1314, 1320, 1324, 1326, 1353, 1416, 1450, 1492, 1528, 1530, 1636, 1641, 1653, 1692, 1703, 3106, 3137, 3141, 3147, 3158, 3170, 3177, 3186, 3193, 3197, 3202, 3204, 3210, 3215
Zero-point energy: 152.5 kcal/mol
Entropy at 298.15 K (vibrations below 60 cm^-1 counted as 60): 519.9 J/(mol K)
Rotational constants (GHz): 1.891, 0.124, 0.121

## C[C@@H]1[C@@H](NS(=O)(=O)c2nnn[nH]2)CCSC[C@@H]1N, C8H16N6O2S2

Harmonic vibrations (cm^-1): 43, 63, 97, 111, 121, 152, 181, 183, 205, 224, 241, 251, 253, 270, 293, 336, 355, 358, 372, 402, 408, 456, 495, 506, 556, 572, 606, 646, 665, 698, 712, 718, 735, 772, 818, 869, 882, 905, 917, 981, 991, 996, 1010, 1027, 1048, 1063, 1067, 1086, 1105, 1107, 1121, 1156, 1163, 1180, 1206, 1221, 1240, 1246, 1263, 1297, 1306, 1338, 1340, 1347, 1359, 1375, 1388, 1412, 1415, 1423, 1437, 1455, 1457, 1471, 1474, 1497, 1503, 1518, 1538, 1657, 2977, 3020, 3025, 3039, 3049, 3058, 3072, 3092, 3118, 3122, 3147, 3148, 3267, 3476, 3560, 3560
Zero-point energy: 172.2 kcal/mol
Entropy at 298.15 K (vibrations below 60 cm^-1 counted as 60): 539.4 J/(mol K)
Rotational constants (GHz): 0.500, 0.331, 0.266